# Deprotonation enthalpies (calculated, gas phase, 298.15 K, ±0.02 eV)

## COC1CNCCO1

ion formed,atom,deprotonation enthalpy (eV)
COC1C[N-]CCO1,N,16.707

## CON1CCOC(C(=O)O)C1

ion formed,atom,deprotonation enthalpy (eV)
CON1CCOC(C(=O)[O-])C1,O,14.785
CON1CCO[C-](C(=O)O)C1,C,15.821

## CON1CCOC(C(C)=O)C1

ion formed,atom,deprotonation enthalpy (eV)
[CH2-]C(=O)C1CN(OC)CCO1,C,15.730
CON1CCO[C-](C(C)=O)C1,C,15.751

## CON1CCOC(C=O)C1

ion formed,atom,deprotonation enthalpy (eV)
CON1CCO[C-](C=O)C1,C,15.603